Reaction thermochemistry (calculated, isolated molecules, 298.15 K, ±0.05 eV)

| reaction | type | reaction enthalpy (eV) | Gibbs energy of reaction (eV) | log10 K |
| --- | --- | --- | --- | --- |
| CCC(CC(C(=O)OC)c1nn[nH]c1OC)c1nnncc1O + chlorine, ClCl -> CCC(CC(C(=O)OC)c1nn[nH]c1OC)c1nnnc(Cl)c1O + hydrogen chloride, Cl | chlorination of the aromatic ring | -1.046 | -1.047 | 17.7 |
| CCC(CC(C(=O)OC)c1nn[nH]c1OC)c1nnncc1O + chlorine, ClCl -> CCC(Cl)(CC(C(=O)OC)c1nn[nH]c1OC)c1nnncc1O + hydrogen chloride, Cl | chlorination of a saturated carbon | -1.069 | -1.018 | 17.2 |
| CCC(CC(C(=O)OC)c1nn[nH]c1OC)c1nnncc1O + methane, C -> CCC(CC(C)c1nn[nH]c1OC)c1nnncc1O + methyl formate, COC=O | exchange of groups with methane | 0.421 | 0.336 | -5.7 |
| CCC(CC(C(=O)OC)c1nn[nH]c1OC)c1nnncc1O + chlorine, ClCl -> CCC(CC(C(=O)OC)c1nn[nH]c1OCCl)c1nnncc1O + hydrogen chloride, Cl | chlorination of a saturated carbon | -1.259 | -1.212 | 20.5 |